Bond dissociation enthalpies, computed (isolated molecules, 298.15 K, some bonds left out, ±0.5 kcal/mol)

**COC(=O)CC(=O)OC(C)=O**

bond: radicals formed; bond dissociation enthalpy (kcal/mol)
- C-O: [CH3] + CC(=O)OC(=O)CC([O])=O; 90.0
- C-O: C[O] + CC(=O)OC(=O)C[C]=O; 101.1
- C-C: CO[C]=O + [CH2]C(=O)OC(C)=O; 88.0
- C-C: [CH2]C(=O)OC + CC(=O)O[C]=O; 84.8
- C-O: COC(=O)C[C]=O + CC([O])=O; 90.9
- C-O: COC(=O)CC([O])=O + C[C]=O; 92.4
- C-C: COC(=O)CC(=O)O[C]=O + [CH3]; 93.0
- C-H: [CH2]OC(=O)CC(=O)OC(C)=O + [H]; 100.7
- C-H: COC(=O)[CH]C(=O)OC(C)=O + [H]; 94.2
- C-H: [CH2]C(=O)OC(=O)CC(=O)OC + [H]; 98.9

**COC(=O)CC(=O)S**

- C-O: [CH3] + [O]C(=O)CC(=O)S; 89.7
- C-O: C[O] + O=[C]CC(=O)S; 100.7
- C-C: CO[C]=O + [CH2]C(=O)S; 86.0
- C-C: [CH2]C(=O)OC + O=[C]S; 74.7
- C-S: COC(=O)C[C]=O + [SH]; 74.2
- C-H: [CH2]OC(=O)CC(=O)S + [H]; 100.1
- C-H: COC(=O)[CH]C(=O)S + [H]; 93.1
- S-H: COC(=O)CC(=O)[S] + [H]; 88.1

**COCC(=O)CC(=O)C#N**

- C-O: [CH3] + N#CC(=O)CC(=O)C[O]; 85.1
- C-O: C[O] + [CH2]C(=O)CC(=O)C#N; 80.2
- C-C: [CH2]OC + N#CC(=O)C[C]=O; 82.5
- C-C: COC[C]=O + [CH2]C(=O)C#N; 76.4
- C-C: [CH2]C(=O)COC + N#C[C]=O; 79.9
- C-C: COCC(=O)C[C]=O + [C]#N; 105.1
- C-H: [CH2]OCC(=O)CC(=O)C#N + [H]; 97.9
- C-H: CO[CH]C(=O)CC(=O)C#N + [H]; 84.6
- C-H: COCC(=O)[CH]C(=O)C#N + [H]; 93.9

**COCC(=O)CC(=O)C(F)F**

- C-O: [CH3] + [O]CC(=O)CC(=O)C(F)F; 84.1
- C-O: C[O] + [CH2]C(=O)CC(=O)C(F)F; 79.4
- C-C: [CH2]OC + O=[C]CC(=O)C(F)F; 81.9
- C-C: COC[C]=O + [CH2]C(=O)C(F)F; 76.7
- C-C: [CH2]C(=O)COC + O=[C]C(F)F; 80.1
- C-C: COCC(=O)C[C]=O + F[CH]F; 82.2
- C-F: COCC(=O)CC(=O)[CH]F + [F]; 107.7
- C-H: [CH2]OCC(=O)CC(=O)C(F)F + [H]; 97.5
- C-H: CO[CH]C(=O)CC(=O)C(F)F + [H]; 84.4
- C-H: COCC(=O)[CH]C(=O)C(F)F + [H]; 93.8
- C-H: COCC(=O)CC(=O)[C](F)F + [H]; 93.9

**COCC(=O)CC(=O)[N+](=O)[O-]**

- C-O: [CH3] + [O]CC(=O)CC(=O)[N+](=O)[O-]; 86.3
- C-O: C[O] + [CH2]C(=O)CC(=O)[N+](=O)[O-]; 80.8
- C-C: [CH2]OC + O=[C]CC(=O)[N+](=O)[O-]; 84.0
- C-C: COC[C]=O + [CH2]C(=O)[N+](=O)[O-]; 78.6
- C-H: [CH2]OCC(=O)CC(=O)[N+](=O)[O-] + [H]; 99.3
- C-H: CO[CH]C(=O)CC(=O)[N+](=O)[O-] + [H]; 85.2
- C-H: COCC(=O)[CH]C(=O)[N+](=O)[O-] + [H]; 94.5
- C-N: COCC(=O)C[C]=O + O=[N+][O-]; 52.3

**COc1ccc(C(=O)CC(=O)C(F)(F)F)cc1**

- C-O: [CH3] + [O]c1ccc(C(=O)CC(=O)C(F)(F)F)cc1; 67.6
- C-O: C[O] + O=C(CC(=O)C(F)(F)F)c1cc[c]cc1; 103.6
- C-C: COc1cc[c]cc1 + O=[C]CC(=O)C(F)(F)F; 101.9
- C-C: COc1ccc([C]=O)cc1 + [CH2]C(=O)C(F)(F)F; 75.1
- C-C: [CH2]C(=O)c1ccc(OC)cc1 + O=[C]C(F)(F)F; 80.7
- C-C: COc1ccc(C(=O)C[C]=O)cc1 + F[C](F)F; 84.0
- C-F: COc1ccc(C(=O)CC(=O)[C](F)F)cc1 + [F]; 116.0
- C-H: [CH2]Oc1ccc(C(=O)CC(=O)C(F)(F)F)cc1 + [H]; 98.4
- C-H: COc1[c]cc(C(=O)CC(=O)C(F)(F)F)cc1 + [H]; 113.2
- C-H: COc1c[c]c(C(=O)CC(=O)C(F)(F)F)cc1 + [H]; 111.7
- C-H: COc1ccc(C(=O)[CH]C(=O)C(F)(F)F)cc1 + [H]; 94.0